Bond strengths of CC(=O)[SiH3] (calculated, isolated molecules, 298.15 K, ±1.6 kJ/mol)

bond,radicals formed,bond dissociation enthalpy (kJ/mol)
C-C,[CH3] + O=[C][SiH3],315.1
C-Si,C[C]=O + [SiH3],291.9
C-H,[CH2]C(=O)[SiH3] + [H],395.7
Si-H,CC(=O)[SiH2] + [H],372.3